Relaxed molecules, calculated positions (bohr). Atoms in the order of the SMILES, hydrogens last

atom x y z
C1 2.089 1.562 2.745
Si2 0.162 1.259 -0.191
C3 1.256 3.592 -2.596
C4 -3.256 1.732 0.541
C5 0.585 -1.974 -1.689
C6 -0.592 -4.150 -0.289
Br7 -0.158 -7.363 -2.040
N8 0.776 -4.569 2.148
O9 -0.629 -4.595 3.941
H10 1.986 3.493 3.460
H11 4.072 1.129 2.383
H12 1.435 0.304 4.239
H13 0.160 3.447 -4.334
H14 1.072 5.520 -1.892
H15 3.239 3.288 -3.072
H16 -3.584 3.638 1.253
H17 -4.431 1.478 -1.134
H18 -3.909 0.412 1.985
H19 2.596 -2.356 -1.959
H20 -0.264 -1.885 -3.569
H21 -2.604 -3.959 0.081

SMILES: C[Si](C)(C)C[C@@H](Br)N=O

---

atom x y z
C1 4.003 -4.034 1.506
C2 3.991 -1.533 1.369
Cl3 6.632 0.251 2.120
C4 1.828 0.107 0.588
O5 -0.274 -1.448 0.006
C6 -2.368 -0.242 -0.743
C7 -2.737 2.256 -0.999
C8 -5.209 3.114 -1.859
O9 -5.777 5.314 -2.154
H10 5.670 -5.048 2.096
H11 2.315 -5.069 1.020
H12 1.349 1.408 2.119
H13 2.361 1.227 -1.064
H14 -3.865 -1.574 -1.156
H15 -1.319 3.668 -0.609
H16 -6.594 1.597 -2.247

SMILES: C=C(Cl)CO/C=C/C=O